Calculated conformers (gas phase, atoms numbered as in the SMILES, hydrogens last, ±0.004 eV)

CC(=O)NCOC(=O)/C=C\S:

{"conformer": "1", "shape": "C1-C2-N4-C5 174°; C2-N4-C5-O6 -91°; N4-C5-O6-C7 -69°; C5-O6-C7-O8 1°; O6-C7-C9-C10 179°", "relative_energy_ev": 0.000}
{"conformer": "2", "shape": "C1-C2-N4-C5 -178°; C2-N4-C5-O6 91°; N4-C5-O6-C7 69°; C5-O6-C7-O8 -1°; O6-C7-C9-C10 -179°", "relative_energy_ev": 0.001}
{"conformer": "3", "shape": "C1-C2-N4-C5 173°; C2-N4-C5-O6 -77°; N4-C5-O6-C7 -70°; C5-O6-C7-O8 -3°; O6-C7-C9-C10 -15°", "relative_energy_ev": 0.104}
{"conformer": "4", "shape": "C1-C2-N4-C5 -174°; C2-N4-C5-O6 87°; N4-C5-O6-C7 178°; C5-O6-C7-O8 -2°; O6-C7-C9-C10 179°", "relative_energy_ev": 0.117}

FC(F)(F)c1ccc([C@H](S)c2ccccc2)cc1:

{"conformer": "1", "shape": "F1-C2-C5-C6 -155°; C7-C8-C9-S10 -154°; C8-C9-S10-H22 56°; C8-C9-C11-C12 45°", "relative_energy_ev": 0.000}
{"conformer": "2", "shape": "F1-C2-C5-C6 29°; C7-C8-C9-S10 -152°; C8-C9-S10-H22 57°; C8-C9-C11-C12 40°", "relative_energy_ev": 0.002}
{"conformer": "3", "shape": "F1-C2-C5-C6 -53°; C7-C8-C9-S10 27°; C8-C9-S10-H22 57°; C8-C9-C11-C12 -137°", "relative_energy_ev": 0.002}
{"conformer": "4", "shape": "F1-C2-C5-C6 30°; C7-C8-C9-S10 -159°; C8-C9-S10-H22 57°; C8-C9-C11-C12 -129°", "relative_energy_ev": 0.002}
{"conformer": "5", "shape": "F1-C2-C5-C6 87°; C7-C8-C9-S10 -121°; C8-C9-S10-H22 48°; C8-C9-C11-C12 -90°", "relative_energy_ev": 0.015}